Effects of one substituent, computed (isolated molecules):

Length of the C#C bond

substituent: molecule | length of the C#C bond (Å)
- methoxy: CC#COC | 1.203
- chloromethyl: CC#CCCl | 1.205
- methyl: CC#CC | 1.206
- 4-pyridyl: CC#Cc1ccncc1 | 1.208
- propynyl: CC#CC#CC | 1.210

Length of the N:N bond

substituent: molecule | length of the N:N bond (Å)
- methylsulfonyl: CS(=O)(=O)c1cc(C(=O)O)n[nH]1 | 1.327
- aminomethyl: NCc1cc(C(=O)O)n[nH]1 | 1.335
- bromo: O=C(O)c1cc(Br)[nH]n1 | 1.336
- chloro: O=C(O)c1cc(Cl)[nH]n1 | 1.336
- tert-butyl: CC(C)(C)c1cc(C(=O)O)n[nH]1 | 1.338

Length of the N:O bond

substituent: molecule | length of the N:O bond (Å)
- 4-nitrophenyl: C=C(C)c1cc(-c2ccc([N+](=O)[O-])cc2)on1 | 1.388
- 4-(trifluoromethyl)phenyl: C=C(C)c1cc(-c2ccc(C(F)(F)F)cc2)on1 | 1.389
- trifluoromethyl: C=C(C)c1cc(C(F)(F)F)on1 | 1.389
- 4-fluorophenyl: C=C(C)c1cc(-c2ccc(F)cc2)on1 | 1.390
- 4-aminophenyl: C=C(C)c1cc(-c2ccc(N)cc2)on1 | 1.390